Calculated proton affinities (isolated molecules, 298.15 K, ±0.02 eV):

CS(=O)(=O)C1CC1c1ccc(C#N)cc1:

| ion formed | atom | proton affinity (eV) |
| --- | --- | --- |
| CS(=O)(=O)C1CC1c1ccc(C#[NH+])cc1 | N | 8.601 |
| CS(=O)(=[OH+])C1CC1c1ccc(C#N)cc1 | O | 8.356 |

CS(=O)C1CC1:

| ion formed | atom | proton affinity (eV) |
| --- | --- | --- |
| CS(=[OH+])C1CC1 | O | 9.301 |

CS(=O)C1CC1CO:

| ion formed | atom | proton affinity (eV) |
| --- | --- | --- |
| CS(=[OH+])C1CC1CO | O | 9.614 |